## Electron affinities of radicals, calculated (gas phase, 298.15 K, machine-learned potential, ±2 kJ/mol)

radical: anion, electron affinity (kJ/mol)
CC(C)[C](O)C(=O)OCS(C)(=O)=O: CC(C)[C-](O)C(=O)OCS(C)(=O)=O, 187
CC(=O)OC1[N]C1C(C)(C)C: CC(=O)OC1[N-]C1C(C)(C)C, 190
[CH2]S(=O)C=CC=C=O: [CH2-]S(=O)C=CC=C=O, 192
CCCOC(=O)N[CH]S(C)(=O)=O: CCCOC(=O)N[CH-]S(C)(=O)=O, 193
[CH2]C(=O)C[Si](C)(C)C1(C)CCCCS1: [CH2-]C(=O)C[Si](C)(C)C1(C)CCCCS1, 195
[CH2]C(=O)OC1NC1C(C)(C)C: [CH2-]C(=O)OC1NC1C(C)(C)C, 197
[CH2]S(=O)(=O)c1ccc(CCC(SC)(C2CO2)N(C)C)cc1: [CH2-]S(=O)(=O)c1ccc(CCC(SC)(C2CO2)N(C)C)cc1, 233
CC(=O)[CH][Si](C)(C)C1(C)CCCCS1: CC(=O)[CH-][Si](C)(C)C1(C)CCCCS1, 234
CC(C)C(O)C(=O)O[CH]S(C)(=O)=O: CC(C)C(O)C(=O)O[CH-]S(C)(=O)=O, 237
[CH2]S(=O)(=O)CNC(=O)OCCC: [CH2-]S(=O)(=O)CNC(=O)OCCC, 241
[CH2]S(=O)(=O)COC(=O)C(O)C(C)C: [CH2-]S(=O)(=O)COC(=O)C(O)C(C)C, 264
CC(C)C([O])C(=O)OCS(C)(=O)=O: CC(C)C([O-])C(=O)OCS(C)(=O)=O, 299
CCCOC(=O)[N]CS(C)(=O)=O: CCCOC(=O)[N-]CS(C)(=O)=O, 338
[NH]c1ncc([N+](=O)[O-])cn1: [NH-]c1ncc([N+](=O)[O-])cn1, 345
O=[N+]([O-])C1=C[N]c2cc(Br)ccc21: O=[N+]([O-])c1c[n-]c2cc(Br)ccc12, 363